Bond dissociation enthalpy by substituent (calculated, isolated molecules, 298.15 K, ±0.5 kcal/mol)

substituent: molecule | product | bond dissociation enthalpy (kcal/mol)
- 4-fluorophenyl: C=CCCC(C=C)c1ccc(F)cc1 | C=CCC[CH]c1ccc(F)cc1 + [CH]=C | 88.4
- ethynyl: C#CC(C=C)CCC=C | C#C[CH]CCC=C + [CH]=C | 88.7
- acetamido: C=CCCC(C=C)NC(C)=O | C=CCC[CH]NC(C)=O + [CH]=C | 94.7
- aminomethyl: C=CCCC(C=C)CN | C=CCC[CH]CN + [CH]=C | 100.4
- fluoro: C=CCCC(F)C=C | C=CCC[CH]F + [CH]=C | 101.5

- vinyl: C=CCC(C)CN | [CH2]C=C + C[CH]CN | 74.1
- phenyl: CC(CN)Cc1ccccc1 | C[CH]CN + [CH2]c1ccccc1 | 77.0
- methylthio: CSCC(C)CN | [CH2]SC + C[CH]CN | 81.1
- acetyl: CC(=O)CC(C)CN | [CH2]C(C)=O + C[CH]CN | 84.7
- carboxy: CC(CN)CC(=O)O | C[CH]CN + [CH2]C(=O)O | 86.2

- difluoromethyl: FC(F)CCCBr | FC(F)CC[CH]Br + [H] | 98.5
- ethyl: CCCCCBr | CCCC[CH]Br + [H] | 98.7
- H: CCCBr | CC[CH]Br + [H] | 98.9
- methylthio: CSCCCBr | CSCC[CH]Br + [H] | 99.1
- 2-thienyl: BrCCCc1cccs1 | Br[CH]CCc1cccs1 + [H] | 99.4